## Enthalpies of isomers, calculated (gas phase, 298.15 K, ±0.4 kcal/mol)

### C8H9NS

isomer: ΔH relative to the lowest isomer listed (kcal/mol)
N=C(CS)c1ccccc1: 12.1
CC(=S)c1ccc(N)cc1: 7.2
NC(=S)Cc1ccccc1: 0.0

### C15H18N2

CN(C)[C@H]1C=CCC[C@H]1c1ccc(C#N)cc1: 2.0
CN(C)[C@H]1C=CCC[C@@H]1c1ccc(C#N)cc1: 0.0

### C5H6FNO

C#CC[C@H](CF)N=O: 84.1
C#CCC/C(F)=N/O: 64.8
C#CCNC(=O)CF: 25.6
CCc1cc(F)no1: 23.3
COc1cc[nH]c1F: 18.9
CCc1nc(F)co1: 0.0